## Conformers, calculated (gas phase, atoms numbered as in the SMILES, hydrogens last, from a machine-learned potential, ±0.1 kcal/mol)

### O=C(NCO[C@H]1O[C@H]1OC(F)(F)F)Nc1cccc(/C=N\O)c1

conformer,shape,ΔE (kcal/mol)
1,O1-C2-N3-C4 -11°; C2-N3-C4-O5 -80°; N3-C4-O5-C6 86°; C4-O5-C6-O7 157°; O7-C8-O9-C10 169°,0.00
2,O1-C2-N3-C4 -168°; C2-N3-C4-O5 -103°; N3-C4-O5-C6 58°; C4-O5-C6-O7 67°; O7-C8-O9-C10 -96°; hydrogen bond N14-H···O7 2.11 Å,0.10
3,O1-C2-N3-C4 -16°; C2-N3-C4-O5 -76°; N3-C4-O5-C6 153°; C4-O5-C6-O7 84°; O7-C8-O9-C10 -95°,0.19
4,O1-C2-N3-C4 -171°; C2-N3-C4-O5 -101°; N3-C4-O5-C6 60°; C4-O5-C6-O7 67°; O7-C8-O9-C10 172°; hydrogen bond N14-H···O7 2.14 Å,0.82
5,O1-C2-N3-C4 -155°; C2-N3-C4-O5 -76°; N3-C4-O5-C6 -65°; C4-O5-C6-O7 -152°; O7-C8-O9-C10 -93°; hydrogen bond N14-H···O5 2.12 Å,1.37

### O=C(NCO[C@H]1O[C@@H]1OC(F)(F)F)Nc1cccc(/C=N\O)c1

conformer,shape,ΔE (kcal/mol)
1,O1-C2-N3-C4 -174°; C2-N3-C4-O5 67°; N3-C4-O5-C6 -151°; C4-O5-C6-O7 74°; O7-C8-O9-C10 90°,0.00
2,O1-C2-N3-C4 -10°; C2-N3-C4-O5 -78°; N3-C4-O5-C6 106°; C4-O5-C6-O7 90°; O7-C8-O9-C10 94°,1.41
3,O1-C2-N3-C4 -9°; C2-N3-C4-O5 -79°; N3-C4-O5-C6 86°; C4-O5-C6-O7 169°; O7-C8-O9-C10 93°,1.76
4,O1-C2-N3-C4 156°; C2-N3-C4-O5 78°; N3-C4-O5-C6 65°; C4-O5-C6-O7 78°; O7-C8-O9-C10 96°; hydrogen bond N14-H···O5 2.16 Å,1.96
5,O1-C2-N3-C4 -159°; C2-N3-C4-O5 -79°; N3-C4-O5-C6 176°; C4-O5-C6-O7 78°; O7-C8-O9-C10 93°; hydrogen bond N14-H···O5 2.19 Å,3.18

### O=C(NCOc1c[nH]nc1[C@](O)(F)c1ncn[nH]1)c1ccccn1

conformer,shape,ΔE (kcal/mol)
1,O1-C2-N3-C4 6°; C2-N3-C4-O5 108°; N3-C4-O5-C6 -46°; C4-O5-C6-C7 -50°; N9-C10-C11-O12 22°; hydrogen bond O12-H···N9 2.11 Å,0.00
2,O1-C2-N3-C4 -4°; C2-N3-C4-O5 -80°; N3-C4-O5-C6 -49°; C4-O5-C6-C7 137°; N9-C10-C11-O12 -114°; hydrogen bond N3-H···O12 2.23 Å; hydrogen bond O12-H···N15 2.14 Å,1.21
3,O1-C2-N3-C4 -5°; C2-N3-C4-O5 -79°; N3-C4-O5-C6 -47°; C4-O5-C6-C7 135°; N9-C10-C11-O12 -115°; hydrogen bond N3-H···O12 2.24 Å; hydrogen bond O12-H···N15 2.14 Å,1.22
4,O1-C2-N3-C4 -8°; C2-N3-C4-O5 -94°; N3-C4-O5-C6 -130°; C4-O5-C6-C7 -127°; N9-C10-C11-O12 -152°; hydrogen bond N3-H···O12 2.26 Å; hydrogen bond O12-H···N15 2.10 Å; hydrogen bond N18-H···N9 2.22 Å,1.56
5,O1-C2-N3-C4 -6°; C2-N3-C4-O5 -77°; N3-C4-O5-C6 146°; C4-O5-C6-C7 -118°; N9-C10-C11-O12 -150°; hydrogen bond O12-H···N15 2.13 Å; hydrogen bond N18-H···N9 2.21 Å,2.01

### O=C(NCS(=O)(=O)c1ccn[nH]1)[C@H]1CC[C@H]2NCO[C@H]21

conformer,shape,ΔE (kcal/mol)
1,O1-C2-N3-C4 0°; C2-N3-C4-S5 106°; N3-C4-S5-O6 60°; C4-S5-C8-C9 148°; O1-C2-C13-C14 79°; hydrogen bond N3-H···O19 1.87 Å; hydrogen bond N12-H···O1 2.00 Å,0.00
2,O1-C2-N3-C4 -1°; C2-N3-C4-S5 -114°; N3-C4-S5-O6 -36°; C4-S5-C8-C9 -78°; O1-C2-C13-C14 -24°,1.22
3,O1-C2-N3-C4 -2°; C2-N3-C4-S5 -108°; N3-C4-S5-O6 -43°; C4-S5-C8-C9 -173°; O1-C2-C13-C14 -31°; hydrogen bond N12-H···O1 1.90 Å,1.39
4,O1-C2-N3-C4 5°; C2-N3-C4-S5 109°; N3-C4-S5-O6 67°; C4-S5-C8-C9 77°; O1-C2-C13-C14 3°,3.79

### O=C(NCS(=O)(=O)c1ccn[nH]1)[C@H]1CC[C@@H]2NCO[C@H]21

conformer,shape,ΔE (kcal/mol)
1,O1-C2-N3-C4 -13°; C2-N3-C4-S5 -94°; N3-C4-S5-O6 53°; C4-S5-C8-C9 -96°; O1-C2-C13-C14 -18°; hydrogen bond N12-H···O19 1.81 Å,0.00
2,O1-C2-N3-C4 -13°; C2-N3-C4-S5 -96°; N3-C4-S5-O6 -71°; C4-S5-C8-C9 80°; O1-C2-C13-C14 29°; hydrogen bond N3-H···O19 1.91 Å,0.47
3,O1-C2-N3-C4 -10°; C2-N3-C4-S5 -91°; N3-C4-S5-O6 43°; C4-S5-C8-C9 -68°; O1-C2-C13-C14 42°; hydrogen bond N3-H···O19 1.92 Å,0.73
4,O1-C2-N3-C4 8°; C2-N3-C4-S5 106°; N3-C4-S5-O6 -50°; C4-S5-C8-C9 -76°; O1-C2-C13-C14 39°; hydrogen bond N3-H···O19 1.91 Å,2.32
5,O1-C2-N3-C4 -13°; C2-N3-C4-S5 -97°; N3-C4-S5-O6 -73°; C4-S5-C8-C9 -77°; O1-C2-C13-C14 30°; hydrogen bond N3-H···O19 1.90 Å,2.35

### O=C(NCS(=O)(=O)c1ccn[nH]1)[C@H]1CC[C@@H]2NCO[C@@H]21

conformer,shape,ΔE (kcal/mol)
1,O1-C2-N3-C4 6°; C2-N3-C4-S5 103°; N3-C4-S5-O6 61°; C4-S5-C8-C9 140°; O1-C2-C13-C14 -79°; hydrogen bond N12-H···O1 2.15 Å,0.00
2,O1-C2-N3-C4 3°; C2-N3-C4-S5 100°; N3-C4-S5-O6 55°; C4-S5-C8-C9 99°; O1-C2-C13-C14 -81°,0.04
3,O1-C2-N3-C4 169°; C2-N3-C4-S5 -94°; N3-C4-S5-O6 -52°; C4-S5-C8-C9 -81°; O1-C2-C13-C14 -9°,1.55
4,O1-C2-N3-C4 -14°; C2-N3-C4-S5 -94°; N3-C4-S5-O6 -80°; C4-S5-C8-C9 -75°; O1-C2-C13-C14 10°; hydrogen bond N3-H···O19 2.18 Å,2.03
5,O1-C2-N3-C4 -6°; C2-N3-C4-S5 -98°; N3-C4-S5-O6 -73°; C4-S5-C8-C9 -130°; O1-C2-C13-C14 6°; hydrogen bond N3-H···O19 2.17 Å; hydrogen bond N12-H···O1 2.17 Å,2.60